Distorted molecules, computed positions (bohr), relaxed positions (bohr), forces (hartree/bohr, ±0.00018) and work on the way back, half of force times distance (hartree). Atoms in the order of the SMILES, hydrogens last

# CC(=O)CC[C@@H](Br)CF

atom x y z x0 y0 z0 Fx Fy Fz work
C1 -0.220 4.404 -3.893 -0.165 4.374 -3.882 0.0227 -0.0282 0.0038 0.0011
C2 0.680 2.542 -1.730 0.669 2.587 -1.829 -0.0164 0.0388 -0.0411 0.0030
O3 1.826 3.385 0.030 1.875 3.299 -0.016 0.0104 -0.0030 0.0183 0.0000
C4 -0.023 -0.142 -2.091 -0.086 -0.151 -2.164 -0.0160 -0.0175 -0.0325 0.0018
C5 0.770 -1.821 0.061 0.686 -1.854 0.010 -0.0257 -0.0282 -0.0221 0.0021
C6 -0.680 -1.334 2.417 -0.667 -1.332 2.478 0.0084 0.0030 0.0357 0.0011
Br7 -4.314 -1.849 2.132 -4.314 -1.864 2.137 0.0006 -0.0023 -0.0032 0.0000
C8 0.174 -3.068 4.610 0.156 -3.095 4.575 0.0019 0.0010 -0.0338 0.0006
F9 2.750 -2.770 4.981 2.720 -2.752 5.002 -0.0052 0.0019 0.0032 0.0001
H10 -2.256 4.439 -3.956 -2.222 4.411 -3.972 -0.0068 -0.0010 -0.0027 -0.0001
H11 0.508 6.277 -3.506 0.551 6.260 -3.508 0.0012 0.0008 0.0006 0.0000
H12 0.549 3.681 -5.732 0.511 3.713 -5.712 -0.0098 0.0081 0.0149 0.0005
H13 0.828 -0.842 -3.956 0.772 -0.810 -3.924 -0.0099 0.0116 0.0246 0.0009
H14 -2.155 -0.215 -2.432 -2.125 -0.226 -2.480 0.0269 0.0001 0.0053 0.0003
H15 0.361 -3.813 -0.510 0.377 -3.825 -0.513 0.0075 0.0117 0.0040 0.0000
H16 2.751 -1.630 0.390 2.699 -1.612 0.390 0.0134 0.0017 0.0068 -0.0003
H17 -0.504 0.620 3.020 -0.454 0.626 3.050 0.0005 0.0009 -0.0010 0.0000
H18 -0.159 -5.009 4.032 -0.145 -5.057 4.033 0.0004 -0.0042 0.0022 0.0001
H19 -0.862 -2.657 6.278 -0.842 -2.691 6.324 -0.0039 0.0049 0.0171 0.0003

Sum of the work: 0.0113 hartree. Energy above the relaxed shape: 0.0116 hartree

# CO[C@@H]1NC(=O)[C@H]1c1ccncc1

atom x y z x0 y0 z0 Fx Fy Fz work
C1 -6.509 1.893 -0.797 -6.505 1.851 -0.732 0.0156 -0.0037 0.0421 0.0015
O2 -4.119 1.216 -1.836 -4.135 1.226 -1.800 -0.0010 0.0109 0.0110 0.0003
C3 -2.204 1.495 -0.001 -2.181 1.448 -0.068 0.0070 -0.0131 -0.0401 0.0017
N4 -1.376 3.994 0.602 -1.421 4.028 0.573 -0.0357 0.0204 0.0192 0.0009
C5 0.968 3.728 -0.252 1.021 3.746 -0.252 0.0846 0.0477 0.0018 0.0027
O6 2.860 5.150 -0.129 2.856 5.073 -0.108 -0.0498 -0.0383 -0.0041 0.0015
C7 0.451 1.118 -1.208 0.447 1.082 -1.274 0.0018 -0.0271 -0.0276 0.0014
C8 2.106 -1.054 -0.326 2.059 -1.053 -0.346 -0.0288 0.0171 -0.0114 0.0008
C9 1.152 -3.502 -0.279 1.076 -3.488 -0.169 -0.0573 0.0115 0.0036 0.0025
C10 2.537 -5.396 0.718 2.628 -5.428 0.669 0.0613 0.0159 -0.0065 0.0027
N11 5.068 -5.103 1.281 5.045 -5.111 1.328 -0.0332 -0.0067 -0.0005 0.0004
C12 5.910 -2.770 1.074 5.965 -2.769 1.147 0.0340 -0.0118 0.0211 0.0017
C13 4.525 -0.682 0.408 4.572 -0.695 0.332 0.0151 0.0148 -0.0086 0.0006
H14 -6.529 3.913 -0.178 -6.569 3.843 -0.190 -0.0014 -0.0133 -0.0083 0.0005
H15 -7.940 1.515 -2.151 -7.929 1.500 -2.163 -0.0096 -0.0011 -0.0116 0.0000
H16 -6.844 0.692 0.968 -6.897 0.683 0.928 0.0000 0.0144 -0.0217 0.0004
H17 -2.590 0.313 1.563 -2.550 0.283 1.603 -0.0058 -0.0115 0.0217 0.0005
H18 -2.089 5.255 1.831 -2.139 5.298 1.796 0.0007 0.0034 -0.0013 0.0001
H19 0.293 1.079 -3.324 0.280 1.068 -3.328 -0.0006 0.0005 0.0187 0.0000
H20 -0.922 -3.802 -0.676 -0.865 -3.875 -0.685 0.0265 0.0017 -0.0002 0.0007
H21 1.913 -7.231 0.832 1.900 -7.335 0.820 -0.0182 -0.0383 0.0054 0.0021
H22 7.876 -2.560 1.677 7.923 -2.535 1.689 -0.0042 0.0027 -0.0063 -0.0001
H23 5.422 1.140 0.266 5.422 1.159 0.233 -0.0011 0.0037 0.0038 0.0000

Sum of the work: 0.0227 hartree. Energy above the relaxed shape: 0.0228 hartree

# N#C/C=C/C(=O)C[N+](=O)[O-]

atom x y z x0 y0 z0 Fx Fy Fz work
N1 -7.456 -2.691 -1.117 -7.455 -2.639 -1.113 -0.0020 -0.0027 -0.0021 -0.0001
C2 -5.378 -2.648 -0.438 -5.398 -2.566 -0.373 -0.0031 0.0093 0.0005 0.0004
C3 -2.885 -2.467 0.529 -2.866 -2.526 0.556 0.0030 -0.0467 0.0219 0.0017
C4 -1.169 -0.788 -0.181 -1.192 -0.766 -0.152 -0.0256 0.0155 -0.0123 0.0003
C5 1.299 -0.873 0.906 1.411 -0.890 0.889 0.0659 -0.0171 0.0235 0.0036
O6 2.124 -2.535 2.344 2.105 -2.564 2.279 -0.0236 0.0283 -0.0252 0.0006
C7 3.277 1.155 0.064 3.327 1.109 0.096 0.0050 -0.0253 0.0086 0.0008
N8 2.033 3.474 -0.732 2.057 3.471 -0.736 -0.0010 0.0061 -0.0046 0.0000
O9 1.052 4.728 0.929 1.058 4.728 0.919 -0.0034 0.0041 0.0051 0.0000
O10 1.963 3.941 -2.984 2.021 3.936 -2.995 -0.0006 0.0018 -0.0068 0.0000
H11 -2.306 -4.036 1.862 -2.316 -3.988 1.875 -0.0072 0.0226 -0.0147 0.0005
H12 -1.710 0.692 -1.499 -1.703 0.713 -1.466 0.0052 -0.0015 0.0015 0.0000
H13 4.444 1.558 1.708 4.508 1.566 1.706 -0.0022 0.0014 -0.0014 -0.0001
H14 4.476 0.421 -1.478 4.442 0.414 -1.482 -0.0104 0.0041 0.0061 0.0002

Sum of the work: 0.0080 hartree. Energy above the relaxed shape: 0.0081 hartree

# C#CCC(=O)N(C)CC=C

atom x y z x0 y0 z0 Fx Fy Fz work
C1 -6.107 2.844 -0.133 -6.107 2.844 -0.133 0.0009 -0.0011 -0.0002 0.0000
C2 -4.726 1.206 -0.903 -4.726 1.206 -0.903 -0.0002 0.0019 0.0000 0.0000
C3 -3.022 -0.753 -1.837 -3.022 -0.753 -1.837 0.0073 0.0018 -0.0118 0.0000
C4 -0.420 0.285 -2.550 -0.420 0.285 -2.550 0.0411 0.0138 -0.1113 0.0000
O5 0.305 0.497 -5.209 0.185 0.462 -4.766 -0.0399 -0.0119 0.1533 0.0366
N6 1.122 0.969 -0.613 1.122 0.969 -0.613 -0.0077 -0.0052 -0.0289 0.0000
C7 3.646 1.888 -1.169 3.646 1.888 -1.169 0.0031 0.0019 -0.0018 0.0000
C8 0.518 0.577 2.025 0.518 0.577 2.025 -0.0027 -0.0002 0.0040 0.0000
C9 1.311 -1.957 3.042 1.311 -1.957 3.042 0.0005 -0.0009 -0.0016 0.0000
C10 2.268 -3.826 1.657 2.268 -3.826 1.657 -0.0004 0.0008 -0.0001 0.0000
H11 -7.336 4.287 0.521 -7.336 4.287 0.521 -0.0004 0.0003 0.0001 0.0000
H12 -2.839 -2.252 -0.432 -2.839 -2.252 -0.432 0.0015 0.0002 -0.0005 0.0000
H13 -3.779 -1.575 -3.561 -3.779 -1.575 -3.561 -0.0004 -0.0001 0.0001 0.0000
H14 3.865 3.820 -0.485 3.865 3.820 -0.485 -0.0010 -0.0005 0.0005 0.0000
H15 5.051 0.694 -0.253 5.051 0.694 -0.253 -0.0008 -0.0005 0.0007 0.0000
H16 3.920 1.847 -3.198 3.920 1.847 -3.198 -0.0015 -0.0005 -0.0008 0.0000
H17 1.460 2.064 3.104 1.460 2.064 3.104 0.0002 0.0001 -0.0012 0.0000
H18 -1.498 0.861 2.339 -1.498 0.861 2.339 0.0003 0.0000 -0.0005 0.0000
H19 1.041 -2.214 5.056 1.041 -2.214 5.056 -0.0002 0.0006 -0.0001 0.0000
H20 2.561 -3.617 -0.356 2.561 -3.617 -0.356 0.0000 -0.0003 -0.0001 0.0000
H21 2.780 -5.608 2.508 2.780 -5.608 2.508 0.0001 -0.0001 0.0001 0.0000

Sum of the work: 0.0366 hartree. Energy above the relaxed shape: 0.0483 hartree